# Effects of one substituent (calculated, isolated molecules, 298.15 K, machine-learned potential, ±0.02 eV)

## Bond dissociation enthalpy

substituent: molecule | product | bond dissociation enthalpy (eV)
formyl: CC(C)COC(=O)C(O)C=O | CC(C)CO[C]=O + O=C[CH]O | 3.049
acetyl: CC(=O)C(O)C(=O)OCC(C)C | CC(=O)[CH]O + CC(C)CO[C]=O | 3.104
methoxycarbonyl: COC(=O)C(O)C(=O)OCC(C)C | COC(=O)[CH]O + CC(C)CO[C]=O | 3.233
vinyl: C=CC(O)C(=O)OCC(C)C | C=C[CH]O + CC(C)CO[C]=O | 3.236
carboxy: CC(C)COC(=O)C(O)C(=O)O | CC(C)CO[C]=O + O=C(O)[CH]O | 3.269
ethynyl: C#CC(O)C(=O)OCC(C)C | C#C[CH]O + CC(C)CO[C]=O | 3.302
nitro: CC(C)COC(=O)C(O)[N+](=O)[O-] | CC(C)CO[C]=O + O=[N+]([O-])[CH]O | 3.347
carbamoyl: CC(C)COC(=O)C(O)C(N)=O | CC(C)CO[C]=O + NC(=O)[CH]O | 3.403
cyano: CC(C)COC(=O)C(O)C#N | CC(C)CO[C]=O + N#C[CH]O | 3.408
phenyl: CC(C)COC(=O)C(O)c1ccccc1 | CC(C)CO[C]=O + O[CH]c1ccccc1 | 3.429
acetamido: CC(=O)NC(O)C(=O)OCC(C)C | CC(=O)N[CH]O + CC(C)CO[C]=O | 3.684
methylsulfonyl: CC(C)COC(=O)C(O)S(C)(=O)=O | CC(C)CO[C]=O + CS(=O)(=O)[CH]O | 3.694
mercapto: CC(C)COC(=O)C(O)S | CC(C)CO[C]=O + O[CH]S | 3.719
methylthio: CSC(O)C(=O)OCC(C)C | CS[CH]O + CC(C)CO[C]=O | 3.752
dimethylamino: CC(C)COC(=O)C(O)N(C)C | CC(C)CO[C]=O + CN(C)[CH]O | 3.782
trifluoromethyl: CC(C)COC(=O)C(O)C(F)(F)F | CC(C)CO[C]=O + O[CH]C(F)(F)F | 3.797
amino: CC(C)COC(=O)C(N)O | CC(C)CO[C]=O + N[CH]O | 3.834
chloro: CC(C)COC(=O)C(O)Cl | CC(C)CO[C]=O + O[CH]Cl | 3.835
aminomethyl: CC(C)COC(=O)C(O)CN | CC(C)CO[C]=O + NC[CH]O | 3.837
acetoxy: CC(=O)OC(O)C(=O)OCC(C)C | CC(=O)O[CH]O + CC(C)CO[C]=O | 3.846
methoxy: COC(O)C(=O)OCC(C)C | CO[CH]O + CC(C)CO[C]=O | 3.865
cyclopropyl: CC(C)COC(=O)C(O)C1CC1 | CC(C)CO[C]=O + O[CH]C1CC1 | 3.889
bromo: CC(C)COC(=O)C(O)Br | CC(C)CO[C]=O + O[CH]Br | 3.890
methyl: CC(C)COC(=O)C(C)O | CC(C)CO[C]=O + C[CH]O | 3.912
tert-butyl: CC(C)COC(=O)C(O)C(C)(C)C | CC(C)CO[C]=O + CC(C)(C)[CH]O | 3.914
hydroxymethyl: CC(C)COC(=O)C(O)CO | CC(C)CO[C]=O + O[CH]CO | 3.918
fluoro: CC(C)COC(=O)C(O)F | CC(C)CO[C]=O + O[CH]F | 3.931
H: CC(C)COC(=O)CO | CC(C)CO[C]=O + [CH2]O | 3.932
hydroxy: CC(C)COC(=O)C(O)O | CC(C)CO[C]=O + O[CH]O | 3.932
ethyl: CCC(O)C(=O)OCC(C)C | CC[CH]O + CC(C)CO[C]=O | 3.947
benzyl: CC(C)COC(=O)C(O)Cc1ccccc1 | CC(C)CO[C]=O + O[CH]Cc1ccccc1 | 3.951
isopropyl: CC(C)COC(=O)C(O)C(C)C | CC(C)CO[C]=O + CC(C)[CH]O | 3.971

## Loss of water

substituent: molecule | product | reaction enthalpy (eV)
trimethylsilyl: C[Si](C)(C)C(O)CCF | C[Si](C)(C)C=CCF + O | 0.321
vinyl: C=CC(O)CCF | C=CC=CCF + O | 0.336
4-chlorophenyl: OC(CCF)c1ccc(Cl)cc1 | FCC=Cc1ccc(Cl)cc1 + O | 0.414
H: OCCCF | C=CCF + O | 0.445
tert-butyl: CC(C)(C)C(O)CCF | CC(C)(C)C=CCF + O | 0.471
methoxy: COC(O)CCF | COC=CCF + O | 0.694
hydroxy: OC(O)CCF | OC=CCF + O | 0.718
phenoxy: OC(CCF)Oc1ccccc1 | FCC=COc1ccccc1 + O | 0.785
fluoro: OC(F)CCF | FC=CCF + O | 0.932

## Oxime formation with NO

4-nitrophenyl: O=C(C[SiH3])Cc1ccc([N+](=O)[O-])cc1 | O=[N+]([O-])c1ccc(CC(C[SiH3])=NO)cc1 + O | -0.508
4-fluorophenyl: O=C(C[SiH3])Cc1ccc(F)cc1 | ON=C(C[SiH3])Cc1ccc(F)cc1 + O | -0.506
oxiranyl: O=C(C[SiH3])CC1CO1 | ON=C(C[SiH3])CC1CO1 + O | -0.506
4-methylphenyl: Cc1ccc(CC(=O)C[SiH3])cc1 | Cc1ccc(CC(C[SiH3])=NO)cc1 + O | -0.501
phenyl: O=C(C[SiH3])Cc1ccccc1 | ON=C(C[SiH3])Cc1ccccc1 + O | -0.501
H: CC(=O)C[SiH3] | CC(C[SiH3])=NO + O | -0.479
acetamido: CC(=O)NCC(=O)C[SiH3] | CC(=O)NCC(C[SiH3])=NO + O | -0.436
hydroxy: O=C(CO)C[SiH3] | OCC(C[SiH3])=NO + O | -0.395